Computed reaction energies (isolated molecules, 298.15 K, from a machine-learned potential, ±3 kJ/mol):

| reaction | type | heat of reaction (kJ/mol) | ΔG (kJ/mol) |
| --- | --- | --- | --- |
| CC(=O)C1=CCCS1(=O)=O + NO (hydroxylamine) -> CC(=NO)C1=CCCS1(=O)=O + O (water) | oxime formation | -44 | -39 |
| CC(=O)C1=CCCS1(=O)=O + Br (hydrogen bromide) -> CC(=O)C1C(Br)CCS1(=O)=O | addition of hydrogen bromide to the C=C bond | -60 | -13 |
| CC(=O)C1=CCCS1(=O)=O + Cl (hydrogen chloride) -> CC(=O)C1C(Cl)CCS1(=O)=O | addition of hydrogen chloride to the C=C bond | -53 | -5 |
| CC(=O)C1=CCCS1(=O)=O + O (water) -> CC(=O)C1(O)CCCS1(=O)=O | addition of water to the C=C bond | -45 | 6 |
| CN(C)c1cc(Cl)nc(C=O)n1 + CN (methylamine) -> CN=Cc1nc(Cl)cc(N(C)C)n1 + O (water) | imine formation with methylamine | -28 | -22 |
| CN(C)c1cc(Cl)nc(C=O)n1 + C#N (hydrogen cyanide) -> CN(C)c1cc(Cl)nc(C(O)C#N)n1 | addition of hydrogen cyanide to the carbonyl group | -69 | -21 |
| CN(C)c1cc(Cl)nc(C=O)n1 + NO (hydroxylamine) -> CN(C)c1cc(Cl)nc(C=NO)n1 + O (water) | oxime formation | -65 | -56 |
| CN(C)c1cc(Cl)nc(C=O)n1 + [H][H] (hydrogen) -> CN(C)c1cc(Cl)nc(CO)n1 | hydrogenation of the C=O bond | -92 | -56 |
| C=CC1C=C1c1ccncc1 + Cl (hydrogen chloride) -> CC(Cl)C1C=C1c1ccncc1 | addition of hydrogen chloride to the C=C bond | -72 | -25 |
| C=CC1C=C1c1ccncc1 + ClCl (chlorine) -> C=CC1C=C1c1ccnc(Cl)c1 + Cl (hydrogen chloride) | chlorination of the aromatic ring | -128 | -125 |
| C=CC1C=C1c1ccncc1 + C=CC=C (1,3-butadiene) -> C1=CCC(C2C=C2c2ccncc2)CC1 | Diels-Alder reaction with 1,3-butadiene | -160 | -96 |
| C=CC1C=C1c1ccncc1 + C (methane) -> C=C (ethylene) + CC1C=C1c1ccncc1 | exchange of groups with methane | 30 | 26 |
| CSCC(C)CC(C)=O + C (methane) -> CC=O (acetaldehyde) + CCC(C)CSC | exchange of groups with methane | 50 | 37 |
| CSCC(C)CC(C)=O + NO (hydroxylamine) -> CSCC(C)CC(C)=NO + O (water) | oxime formation | -39 | -32 |
| CSCC(C)CC(C)=O + CN (methylamine) -> CN=C(C)CC(C)CSC + O (water) | imine formation with methylamine | 10 | 10 |
| CSCC(C)CC(C)=O + ClCl (chlorine) -> CSCC(C)(Cl)CC(C)=O + Cl (hydrogen chloride) | chlorination of a saturated carbon | -127 | -125 |
| O=CCOC(=O)CBr + [H][H] (hydrogen) -> O=C(CBr)OCCO | hydrogenation of the C=O bond | -86 | -50 |
| O=CCOC(=O)CBr + OO (hydrogen peroxide) -> O=C(O)COC(=O)CBr + O (water) | oxidation of the C(=O)-H group with hydrogen peroxide | -369 | -363 |
| O=CCOC(=O)CBr + C (methane) -> CBr (bromomethane) + CC(=O)OCC=O | exchange of groups with methane | -6 | -13 |
| O=CCOC(=O)CBr + CN (methylamine) -> CN=CCOC(=O)CBr + O (water) | imine formation with methylamine | -23 | -17 |
| CCc1cccc(S(=O)(=O)NCN)c1 + O[N+](=O)[O-] (nitric acid) -> CCc1cccc(S(=O)(=O)NCN)c1[N+](=O)[O-] + O (water) | nitration of the aromatic ring with nitric acid | -103 | -94 |
| CCc1cccc(S(=O)(=O)NCN)c1 + ClCl (chlorine) -> CCc1cc(S(=O)(=O)NCN)ccc1Cl + Cl (hydrogen chloride) | chlorination of the aromatic ring | -123 | -119 |
| CCc1cccc(S(=O)(=O)NCN)c1 + ClCl (chlorine) -> CC(Cl)c1cccc(S(=O)(=O)NCN)c1 + Cl (hydrogen chloride) | chlorination of a saturated carbon | -123 | -118 |
| CCc1cccc(S(=O)(=O)NCN)c1 + O[N+](=O)[O-] (nitric acid) -> CCc1cc([N+](=O)[O-])cc(S(=O)(=O)NCN)c1 + O (water) | nitration of the aromatic ring with nitric acid | -120 | -114 |